Calculated electron affinities of radicals (isolated molecules, 298.15 K, from a machine-learned potential, ±2 kJ/mol)

radical: anion, electron affinity (kJ/mol)
CC1CCC([S])C1CO: CC1CCC([S-])C1CO, 249
CC1CCC1([NH])N(C)C: CC1CCC1([NH-])N(C)C, 118